Vibrations, computed (gas phase, harmonic)

CSc1cc(NO)[nH]c1C(=O)N[C@@H]1CCC[C@H]2CCC[C@@H]21, C15H23N3O2S

Harmonic vibrations (cm^-1): 12, 24, 30, 52, 60, 69, 73, 93, 121, 145, 169, 174, 176, 218, 227, 250, 286, 290, 305, 330, 340, 391, 406, 411, 435, 452, 497, 526, 564, 572, 615, 622, 625, 666, 680, 681, 719, 747, 765, 786, 804, 816, 840, 858, 866, 874, 897, 915, 928, 957, 976, 979, 993, 1016, 1020, 1029, 1033, 1053, 1067, 1079, 1100, 1111, 1125, 1142, 1144, 1186, 1200, 1215, 1227, 1241, 1261, 1280, 1287, 1292, 1315, 1323, 1327, 1329, 1332, 1350, 1351, 1361, 1368, 1371, 1382, 1391, 1403, 1410, 1416, 1469, 1470, 1484, 1488, 1491, 1494, 1500, 1503, 1508, 1520, 1526, 1588, 1608, 1709, 2974, 2994, 3011, 3018, 3032, 3034, 3042, 3047, 3060, 3068, 3078, 3086, 3088, 3098, 3099, 3114, 3136, 3148, 3251, 3512, 3524, 3632, 3825
Zero-point energy: 236.0 kcal/mol
Entropy at 298.15 K (vibrations below 60 cm^-1 counted as 60): 630.4 J/(mol K)
Rotational constants (GHz): 0.503, 0.163, 0.157

CSc1cc(NO)[nH]c1C(=O)N[C@@H]1CCC[C@H]2CCC[C@H]21, C15H23N3O2S

Harmonic vibrations (cm^-1): 16, 29, 32, 39, 53, 74, 92, 100, 122, 148, 167, 174, 182, 210, 215, 237, 269, 295, 304, 311, 336, 374, 408, 422, 438, 469, 493, 532, 580, 596, 612, 623, 660, 664, 682, 684, 720, 748, 782, 791, 798, 818, 835, 855, 865, 873, 891, 909, 931, 955, 976, 978, 994, 1016, 1020, 1032, 1039, 1042, 1067, 1073, 1082, 1099, 1107, 1142, 1162, 1178, 1185, 1210, 1227, 1232, 1259, 1277, 1287, 1298, 1302, 1324, 1330, 1334, 1338, 1347, 1352, 1360, 1365, 1375, 1377, 1395, 1403, 1411, 1417, 1470, 1471, 1490, 1490, 1491, 1494, 1500, 1501, 1508, 1524, 1524, 1582, 1606, 1706, 3009, 3017, 3022, 3025, 3037, 3043, 3045, 3057, 3067, 3069, 3070, 3080, 3087, 3096, 3098, 3117, 3139, 3149, 3251, 3509, 3525, 3632, 3823
Zero-point energy: 236.1 kcal/mol
Entropy at 298.15 K (vibrations below 60 cm^-1 counted as 60): 629.1 J/(mol K)
Rotational constants (GHz): 0.593, 0.144, 0.130

C=C/N=C/C=C\CF, C6H8FN

Harmonic vibrations (cm^-1): 38, 99, 114, 192, 221, 237, 338, 470, 472, 514, 666, 731, 768, 921, 969, 969, 982, 1008, 1008, 1037, 1062, 1079, 1196, 1239, 1252, 1327, 1358, 1384, 1439, 1458, 1479, 1615, 1678, 1686, 3034, 3070, 3096, 3118, 3166, 3176, 3196, 3266
Zero-point energy: 80.2 kcal/mol
Entropy at 298.15 K (vibrations below 60 cm^-1 counted as 60): 382.9 J/(mol K)
Rotational constants (GHz): 3.533, 1.044, 0.810